Computed geometry and vibrations (isolated molecules, Å, at the energy minimum)

CN(C)[C@H]1CC[C@H](OC(F)(F)F)O[C@H]2[C@H]1CC[C@H]2Cl, C12H19ClF3NO2

38
C12H19ClF3NO2
C -1.269 0.892 -2.252
H 0.415 3.176 -0.799
H 1.867 -1.319 -1.520
F -1.717 -2.050 2.897
C 1.748 -1.457 0.628
H -0.058 -0.843 -2.053
H -3.330 -0.967 -0.264
H -3.438 0.516 -2.496
O -0.656 -1.754 0.249
F -0.004 -1.382 3.994
H -1.192 0.616 -3.302
C 1.045 0.548 -0.929
H 2.792 2.416 -0.154
O 0.322 -2.557 2.134
H -1.327 0.166 0.483
H 2.386 -1.079 1.428
C -2.535 -0.754 -0.972
H 2.173 2.553 1.502
N 0.961 1.406 0.259
H 2.912 1.050 0.971
C -2.684 0.569 -1.717
C 2.281 1.876 0.657
C -0.308 0.009 -1.420
H 3.011 -0.324 -0.674
H 2.044 -2.492 0.454
H -0.930 2.266 -0.085
H -1.053 1.954 -2.187
H 0.146 3.187 0.953
C -0.459 -2.368 3.206
C 0.341 -1.482 1.194
F -0.469 -3.483 3.914
Cl -2.518 -2.123 -2.126
C 0.104 2.564 0.061
H 1.490 1.120 -1.765
C 1.972 -0.653 -0.665
H -3.003 1.325 -0.995
C -1.179 -0.574 -0.314
H 0.117 -0.545 1.706

Frequencies (harmonic, cm-1): 28, 42, 53, 67, 90, 108, 134, 142, 165, 216, 234, 248, 273, 290, 303, 331, 334, 341, 368, 382, 397, 453, 459, 473, 510, 552, 587, 620, 635, 652, 683, 705, 709, 739, 793, 819, 850, 885, 905, 922, 928, 976, 1000, 1019, 1040, 1068, 1072, 1086, 1097, 1102, 1120, 1129, 1148, 1163, 1177, 1181, 1186, 1192, 1219, 1230, 1249, 1262, 1275, 1279, 1293, 1302, 1313, 1320, 1328, 1331, 1339, 1355, 1369, 1377, 1384, 1410, 1425, 1429, 1444, 1467, 1478, 1486, 1488, 1497, 1502, 1508, 1516, 1527, 1534, 2893, 2943, 2949, 2998, 3041, 3051, 3061, 3068, 3072, 3083, 3090, 3094, 3096, 3110, 3126, 3134, 3135, 3141, 3144
Zero-point energy: 827.5 kJ/mol
Entropy at 298.15 K (vibrations below 60 cm^-1 counted as 60): 567.5 J/(mol K)
Rotational constants (GHz): 0.413, 0.277, 0.203

CN(C)[C@H]1CC[C@H](OC(F)(F)F)O[C@H]2[C@@H]1CC[C@@H]2Cl, C12H19ClF3NO2

38
C12H19ClF3NO2
H 1.344 -1.020 2.711
C 2.771 2.307 2.582
H 1.912 0.532 -0.897
H -0.154 -2.327 1.346
O 1.644 1.580 2.602
C -0.802 -0.817 -0.050
C -0.200 -0.039 -1.221
H 1.126 -1.766 0.300
H -2.275 -2.776 1.268
N -1.781 -1.780 -0.564
C -2.729 -2.190 0.454
H -0.671 -3.609 -0.502
H -0.172 -0.136 2.550
H -3.501 -2.807 -0.005
H 0.255 -0.750 -1.913
H -1.287 0.539 -3.020
H -1.995 -3.524 -1.670
C -1.198 -2.946 -1.203
Cl 1.435 1.788 -3.303
H -0.501 -2.650 -1.984
H 1.220 3.041 -1.325
F 2.742 3.142 3.603
H -1.159 2.688 -0.874
H -1.111 2.918 -2.627
H -2.250 0.643 -1.561
C -0.796 2.268 -1.814
H -3.205 -1.312 0.888
F 3.864 1.539 2.701
C 0.908 0.949 -0.795
O 0.729 1.430 0.535
C 0.261 -1.432 0.880
C 1.450 0.710 1.493
C -1.255 0.813 -1.967
C 0.701 -0.496 2.002
H -1.382 -0.103 0.541
C 0.712 2.159 -1.701
F 2.925 3.011 1.459
H 2.424 0.424 1.081

Frequencies (harmonic, cm-1): 28, 36, 48, 56, 77, 116, 127, 140, 176, 200, 226, 238, 250, 251, 280, 299, 322, 330, 372, 385, 414, 424, 463, 477, 506, 518, 555, 568, 632, 651, 687, 694, 759, 786, 825, 841, 854, 890, 909, 929, 941, 969, 983, 1016, 1047, 1052, 1067, 1076, 1079, 1101, 1109, 1121, 1129, 1135, 1157, 1179, 1190, 1197, 1210, 1221, 1245, 1262, 1268, 1270, 1285, 1306, 1311, 1317, 1319, 1322, 1350, 1357, 1362, 1365, 1378, 1395, 1413, 1434, 1442, 1446, 1474, 1485, 1485, 1490, 1496, 1506, 1507, 1514, 1524, 2941, 2954, 3018, 3021, 3032, 3046, 3050, 3056, 3068, 3070, 3079, 3081, 3082, 3100, 3119, 3120, 3129, 3131, 3143
Zero-point energy: 824.7 kJ/mol
Entropy at 298.15 K (vibrations below 60 cm^-1 counted as 60): 575.4 J/(mol K)
Rotational constants (GHz): 0.430, 0.233, 0.170